Calculated tautomers (gas phase, 298.15 K, ±0.4 kcal/mol)

tautomer A: tautomer B, ΔH (A to B) (kcal/mol), ΔG (A to B) (kcal/mol), B at equilibrium (%)
C=CC[SiH2]OC=C(N)O: C=CC[SiH2]OCC(N)=O, -24.3, -24.5, >99
C=CC[SiH2]OCC(=N)O: C=CC[SiH2]OCC(N)=O, -12.1, -12.1, >99